Deprotonation enthalpies (calculated, isolated molecules, 298.15 K, from a machine-learned potential, ±2 kJ/mol)

[N-]=[N+]=NC(=O)CC(=O)CC=O:

| ion formed | atom | deprotonation enthalpy (kJ/mol) |
| --- | --- | --- |
| [N-]=[N+]=NC(=O)[CH-]C(=O)CC=O | C | 1354.2 |
| [N-]=[N+]=NC(=O)CC(=O)[CH-]C=O | C | 1370.8 |

[N-]=[N+]=NCC(=O)CC1CC1:

| ion formed | atom | deprotonation enthalpy (kJ/mol) |
| --- | --- | --- |
| [N-]=[N+]=N[CH-]C(=O)CC1CC1 | C | 1469.9 |
| [N-]=[N+]=NCC(=O)[CH-]C1CC1 | C | 1478.3 |

[N-]=[N+]=NCC(=O)CCc1ccccc1:

| ion formed | atom | deprotonation enthalpy (kJ/mol) |
| --- | --- | --- |
| [N-]=[N+]=N[CH-]C(=O)CCc1ccccc1 | C | 1457.7 |
| [N-]=[N+]=NCC(=O)[CH-]Cc1ccccc1 | C | 1468.1 |

C=C(C)CC(=O)F:

| ion formed | atom | deprotonation enthalpy (kJ/mol) |
| --- | --- | --- |
| C=C(C)[CH-]C(=O)F | C | 1452.4 |